# Electron affinities of radicals (computed, isolated molecules, 298.15 K, machine-learned potential, ±0.5 kcal/mol)

radical: anion | electron affinity (kcal/mol)
FCC1C[N]1: FCC1C[N-]1 | 28.1
NC(=O)[CH]OB(O)O: NC(=O)[CH-]OB(O)O | 42.3
[NH]C(=O)COB(O)O: [NH-]C(=O)COB(O)O | 84.3
NC(=O)COB([O])O: NC(=O)COB([O-])O | 91.4